Computed electron affinities of radicals (gas phase, 298.15 K, ±0.5 kcal/mol)

| radical | anion | electron affinity (kcal/mol) |
| --- | --- | --- |
| Fc1cccc(CC[S])c1 | Fc1cccc(CC[S-])c1 | 52.0 |